**Reaction thermochemistry (computed, isolated molecules, 298.15 K, ±3 kJ/mol)**

{"reaction": "CP(C)c1ccc(CC(=O)O)[nH]1 + CO (methanol) ⇌ COC(=O)Cc1ccc(P(C)C)[nH]1 + O (water)", "type": "esterification with methanol", "delta_h_kj_per_mol": -22}
{"reaction": "CP(C)c1ccc(CC(=O)O)[nH]1 + ClCl (chlorine) ⇌ CP(C)c1[nH]c(CC(=O)O)cc1Cl + Cl (hydrogen chloride)", "type": "chlorination of the aromatic ring", "delta_h_kj_per_mol": -119}
{"reaction": "CP(C)c1ccc(CC(=O)O)[nH]1 + C (methane) ⇌ CC(=O)O (acetic acid) + Cc1ccc(P(C)C)[nH]1", "type": "exchange of groups with methane", "delta_h_kj_per_mol": 10}
{"reaction": "CP(C)c1ccc(CC(=O)O)[nH]1 + O[N+](=O)[O-] (nitric acid) ⇌ CP(C)c1[nH]c(CC(=O)O)cc1[N+](=O)[O-] + O (water)", "type": "nitration of the aromatic ring with nitric acid", "delta_h_kj_per_mol": -134}
{"reaction": "CP(C)c1ccc(CC(=O)O)[nH]1 + O[N+](=O)[O-] (nitric acid) ⇌ CP(C)c1cc([N+](=O)[O-])c(CC(=O)O)[nH]1 + O (water)", "type": "nitration of the aromatic ring with nitric acid", "delta_h_kj_per_mol": -139}
{"reaction": "CP(C)c1ccc(CC(=O)O)[nH]1 + ClCl (chlorine) ⇌ CP(C)c1cc(Cl)c(CC(=O)O)[nH]1 + Cl (hydrogen chloride)", "type": "chlorination of the aromatic ring", "delta_h_kj_per_mol": -120}
{"reaction": "CP(C)c1ccc(CC(=O)O)[nH]1 + CN (methylamine) ⇌ CNC(=O)Cc1ccc(P(C)C)[nH]1 + O (water)", "type": "condensation of the acid with methylamine", "delta_h_kj_per_mol": -35}
{"reaction": "CP(C)c1ccc(CC(=O)O)[nH]1 ⇌ Cc1ccc(P(C)C)[nH]1 + O=C=O (carbon dioxide)", "type": "loss of carbon dioxide", "delta_h_kj_per_mol": -29}
{"reaction": "BrCn1nncc1CSc1cnsc1 + ClCl (chlorine) ⇌ ClC(Sc1cnsc1)c1cnnn1CBr + Cl (hydrogen chloride)", "type": "chlorination of a saturated carbon", "delta_h_kj_per_mol": -106}
{"reaction": "BrCn1nncc1CSc1cnsc1 + OO (hydrogen peroxide) ⇌ O=S(Cc1cnnn1CBr)c1cnsc1 + O (water)", "type": "oxidation of the sulfur atom with hydrogen peroxide", "delta_h_kj_per_mol": -211}
{"reaction": "BrCn1nncc1CSc1cnsc1 + Cl (hydrogen chloride) ⇌ ClCn1nncc1CSc1cnsc1 + Br (hydrogen bromide)", "type": "exchange of bromine for chlorine", "delta_h_kj_per_mol": 9}
{"reaction": "BrCn1nncc1CSc1cnsc1 + N (ammonia) ⇌ NCn1nncc1CSc1cnsc1 + Br (hydrogen bromide)", "type": "exchange of bromine for amino", "delta_h_kj_per_mol": -2}
{"reaction": "BrCn1nncc1CSc1cnsc1 + ClCl (chlorine) ⇌ Clc1nnn(CBr)c1CSc1cnsc1 + Cl (hydrogen chloride)", "type": "chlorination of the aromatic ring", "delta_h_kj_per_mol": -115}
{"reaction": "BrCn1nncc1CSc1cnsc1 + C (methane) ⇌ CSc1cnsc1 + Cc1cnnn1CBr", "type": "exchange of groups with methane", "delta_h_kj_per_mol": 18}
{"reaction": "BrCn1nncc1CSc1cnsc1 + ClCl (chlorine) ⇌ ClC(Br)n1nncc1CSc1cnsc1 + Cl (hydrogen chloride)", "type": "chlorination of a saturated carbon", "delta_h_kj_per_mol": -94}
{"reaction": "BrCn1nncc1CSc1cnsc1 + ClCl (chlorine) ⇌ Clc1sncc1SCc1cnnn1CBr + Cl (hydrogen chloride)", "type": "chlorination of the aromatic ring", "delta_h_kj_per_mol": -108}
{"reaction": "O=Cc1ccc(C(F)(F)F)cc1 + ClCl (chlorine) ⇌ O=Cc1ccc(C(F)(F)F)cc1Cl + Cl (hydrogen chloride)", "type": "chlorination of the aromatic ring", "delta_h_kj_per_mol": -111}
{"reaction": "O=Cc1ccc(C(F)(F)F)cc1 + O[N+](=O)[O-] (nitric acid) ⇌ O=Cc1ccc(C(F)(F)F)cc1[N+](=O)[O-] + O (water)", "type": "nitration of the aromatic ring with nitric acid", "delta_h_kj_per_mol": -95}
{"reaction": "O=Cc1ccc(C(F)(F)F)cc1 + CN (methylamine) ⇌ CN=Cc1ccc(C(F)(F)F)cc1 + O (water)", "type": "imine formation with methylamine", "delta_h_kj_per_mol": -26}
{"reaction": "O=Cc1ccc(C(F)(F)F)cc1 + C#N (hydrogen cyanide) ⇌ N#CC(O)c1ccc(C(F)(F)F)cc1", "type": "addition of hydrogen cyanide to the carbonyl group", "delta_h_kj_per_mol": -35}
{"reaction": "O=Cc1ccc(C(F)(F)F)cc1 + C (methane) ⇌ Cc1ccc(C=O)cc1 + FC(F)F (fluoroform)", "type": "exchange of groups with methane", "delta_h_kj_per_mol": 16}
{"reaction": "O=Cc1ccc(C(F)(F)F)cc1 + C (methane) ⇌ C=O (formaldehyde) + Cc1ccc(C(F)(F)F)cc1", "type": "exchange of groups with methane", "delta_h_kj_per_mol": 46}
{"reaction": "O=Cc1ccc(C(F)(F)F)cc1 + NO (hydroxylamine) ⇌ ON=Cc1ccc(C(F)(F)F)cc1 + O (water)", "type": "oxime formation", "delta_h_kj_per_mol": -56}
{"reaction": "O=Cc1ccc(C(F)(F)F)cc1 + O[N+](=O)[O-] (nitric acid) ⇌ O=Cc1ccc(C(F)(F)F)c([N+](=O)[O-])c1 + O (water)", "type": "nitration of the aromatic ring with nitric acid", "delta_h_kj_per_mol": -86}
{"reaction": "N#Cc1ccc(-n2cccc2)cc1 + O (water) ⇌ NC(=O)c1ccc(-n2cccc2)cc1", "type": "addition of water to the C≡N bond", "delta_h_kj_per_mol": -74}
{"reaction": "N#Cc1ccc(-n2cccc2)cc1 + O[N+](=O)[O-] (nitric acid) ⇌ N#Cc1ccc(-n2cccc2[N+](=O)[O-])cc1 + O (water)", "type": "nitration of the aromatic ring with nitric acid", "delta_h_kj_per_mol": -104}
{"reaction": "N#Cc1ccc(-n2cccc2)cc1 + ClCl (chlorine) ⇌ N#Cc1ccc(-n2cccc2Cl)cc1 + Cl (hydrogen chloride)", "type": "chlorination of the aromatic ring", "delta_h_kj_per_mol": -105}
{"reaction": "N#Cc1ccc(-n2cccc2)cc1 + C (methane) ⇌ C#N (hydrogen cyanide) + Cc1ccc(-n2cccc2)cc1", "type": "exchange of groups with methane", "delta_h_kj_per_mol": 37}
{"reaction": "N#Cc1ccc(-n2cccc2)cc1 + O[N+](=O)[O-] (nitric acid) ⇌ N#Cc1ccc(-n2cccc2)cc1[N+](=O)[O-] + O (water)", "type": "nitration of the aromatic ring with nitric acid", "delta_h_kj_per_mol": -93}
{"reaction": "N#Cc1ccc(-n2cccc2)cc1 + ClCl (chlorine) ⇌ N#Cc1ccc(-n2cccc2)c(Cl)c1 + Cl (hydrogen chloride)", "type": "chlorination of the aromatic ring", "delta_h_kj_per_mol": -105}